Computed conformers (gas phase, atoms numbered as in the SMILES, hydrogens last, machine-learned potential, ±0.004 eV):

ClC/C=C\c1cccc(-c2ccco2)c1:

| conformer | shape | ΔE (eV) |
| --- | --- | --- |
| 1 | Cl1-C2-C3-C4 -103°; C3-C4-C5-C6 -142°; C8-C9-C10-C11 178° | 0.000 |
| 2 | Cl1-C2-C3-C4 104°; C3-C4-C5-C6 -40°; C8-C9-C10-C11 -3° | 0.029 |
| 3 | Cl1-C2-C3-C4 105°; C3-C4-C5-C6 142°; C8-C9-C10-C11 -3° | 0.032 |
| 4 | Cl1-C2-C3-C4 105°; C3-C4-C5-C6 -41°; C8-C9-C10-C11 176° | 0.033 |

ClC/C=C\c1cccc(C2CC2)c1:

| conformer | shape | ΔE (eV) |
| --- | --- | --- |
| 1 | Cl1-C2-C3-C4 -104°; C3-C4-C5-C6 -141°; C8-C9-C10-C11 -142° | 0.000 |
| 2 | Cl1-C2-C3-C4 -105°; C3-C4-C5-C6 -141°; C8-C9-C10-C11 -32° | 0.022 |
| 3 | Cl1-C2-C3-C4 -104°; C3-C4-C5-C6 41°; C8-C9-C10-C11 -37° | 0.031 |
| 4 | Cl1-C2-C3-C4 -104°; C3-C4-C5-C6 -143°; C8-C9-C10-C11 -82° | 0.063 |

ClCc1cccc(/C=C/C2CC2)c1:

| conformer | shape | ΔE (eV) |
| --- | --- | --- |
| 1 | Cl1-C2-C3-C4 -96°; C6-C7-C8-C9 168°; C8-C9-C10-C11 145° | 0.000 |
| 2 | Cl1-C2-C3-C4 89°; C6-C7-C8-C9 10°; C8-C9-C10-C11 18° | 0.055 |
| 3 | Cl1-C2-C3-C4 -93°; C6-C7-C8-C9 -163°; C8-C9-C10-C11 20° | 0.055 |
| 4 | Cl1-C2-C3-C4 92°; C6-C7-C8-C9 -7°; C8-C9-C10-C11 -90° | 0.057 |
| 5 | Cl1-C2-C3-C4 85°; C6-C7-C8-C9 -169°; C8-C9-C10-C11 -89° | 0.059 |

ClCc1cccc(/C=C\C2CC2)c1:

| conformer | shape | ΔE (eV) |
| --- | --- | --- |
| 1 | Cl1-C2-C3-C4 -98°; C6-C7-C8-C9 144°; C8-C9-C10-C11 -161° | 0.000 |
| 2 | Cl1-C2-C3-C4 89°; C6-C7-C8-C9 39°; C8-C9-C10-C11 158° | 0.018 |
| 3 | Cl1-C2-C3-C4 103°; C6-C7-C8-C9 -150°; C8-C9-C10-C11 118° | 0.057 |
| 4 | Cl1-C2-C3-C4 102°; C6-C7-C8-C9 -146°; C8-C9-C10-C11 115° | 0.058 |

Clc1ccc(-c2cccc(/C=C\Br)c2)cc1:

| conformer | shape | ΔE (eV) |
| --- | --- | --- |
| 1 | C4-C5-C6-C7 -37°; C9-C10-C11-C12 -145° | 0.000 |
| 2 | C4-C5-C6-C7 142°; C9-C10-C11-C12 -33° | 0.019 |
| 3 | C4-C5-C6-C7 38°; C9-C10-C11-C12 -32° | 0.023 |

Clc1ccc(/C=C/c2cccc(Cl)c2)cc1:

| conformer | shape | ΔE (eV) |
| --- | --- | --- |
| 1 | C4-C5-C6-C7 0°; C6-C7-C8-C9 180° | 0.000 |
| 2 | C4-C5-C6-C7 -170°; C6-C7-C8-C9 9° | 0.003 |